Electron affinities of radicals, calculated (gas phase, 298.15 K, ±0.5 kcal/mol)

{"radical": "CCOc1nnc(F)cc1N[NH]", "anion": "CCOc1nnc(F)cc1N[NH-]", "electron_affinity_kcal_per_mol": 35.0}
{"radical": "CCOc1nnc(F)cc1[N]N", "anion": "CCOc1nnc(F)cc1[N-]N", "electron_affinity_kcal_per_mol": 48.7}